Enthalpies of homolysis, calculated (isolated molecules, 298.15 K, ±0.6 kcal/mol):

**CC(=O)Nc1csc(C(C)C)n1**

bond: radicals formed | enthalpy of homolysis (kcal/mol)
- C-C: C[CH]c1nc(NC(C)=O)cs1 + [CH3] | 74.6
- C-H: C[C](C)c1nc(NC(C)=O)cs1 + [H] | 82.4
- C-N: C[C]=O + CC(C)c1nc([NH])cs1 | 83.0
- C-C: [CH3] + CC(C)c1nc(N[C]=O)cs1 | 89.2
- N-H: CC(=O)[N]c1csc(C(C)C)n1 + [H] | 97.7
- C-H: [CH2]C(=O)Nc1csc(C(C)C)n1 + [H] | 97.8
- C-H: [CH2]C(C)c1nc(NC(C)=O)cs1 + [H] | 102.7
- C-C: CC(=O)Nc1cs[c]n1 + C[CH]C | 103.7
- C-N: CC([NH])=O + CC(C)c1n[c]cs1 | 115.1
- C-H: CC(=O)Nc1[c]sc(C(C)C)n1 + [H] | 119.8

**CC(C)c1cc(C=O)oc1C(C)C**

- C-C: C[CH]c1oc(C=O)cc1C(C)C + [CH3] | 71.4
- C-C: [CH3] + C[CH]c1cc(C=O)oc1C(C)C | 79.6
- C-H: C[C](C)c1oc(C=O)cc1C(C)C + [H] | 83.0
- C-H: C[C](C)c1cc(C=O)oc1C(C)C + [H] | 89.6
- C-H: CC(C)c1cc([C]=O)oc1C(C)C + [H] | 90.9
- C-H: [CH2]C(C)c1cc(C=O)oc1C(C)C + [H] | 102.2
- C-H: [CH2]C(C)c1oc(C=O)cc1C(C)C + [H] | 102.6
- C-C: CC(C)c1c[c]oc1C(C)C + [CH]=O | 106.9
- C-C: C[CH]C + CC(C)c1[c]cc(C=O)o1 | 108.4
- C-C: CC(C)c1[c]oc(C=O)c1 + C[CH]C | 110.9
- C-H: CC(C)c1[c]c(C=O)oc1C(C)C + [H] | 119.6

**c1cc(SC2CCCCCS2)ncn1**

- C-S: [S]c1ccncn1 + [CH]1CCCCCS1 | 68.9
- C-S: [c]1ccncn1 + [S]C1CCCCCS1 | 83.3
- C-H: c1cc(S[C]2CCCCCS2)ncn1 + [H] | 88.1
- C-H: [CH]1CCCCC(Sc2ccncn2)S1 + [H] | 93.2
- C-H: [CH]1CCCSC(Sc2ccncn2)C1 + [H] | 96.7
- C-H: [CH]1CCSC(Sc2ccncn2)CC1 + [H] | 97.0
- C-H: [CH]1CCCCSC1Sc1ccncn1 + [H] | 97.1
- C-H: [CH]1CCCC(Sc2ccncn2)SC1 + [H] | 97.4
- C-H: [c]1cc(SC2CCCCCS2)ncn1 + [H] | 107.3
- C-H: [c]1nccc(SC2CCCCCS2)n1 + [H] | 108.4
- C-H: [c]1cncnc1SC1CCCCCS1 + [H] | 114.5

**CC(=O)c1ccc2c(C(N)=O)c[nH]c2c1**

- C-C: [CH3] + NC(=O)c1c[nH]c2cc([C]=O)ccc12 | 84.9
- N-H: CC(=O)c1ccc2c(c1)[N]C=C2C(N)=O + [H] | 94.2
- C-N: CC(=O)c1ccc2c([C]=O)c[nH]c2c1 + [NH2] | 96.5
- C-H: [CH2]C(=O)c1ccc2c(C(N)=O)c[nH]c2c1 + [H] | 96.7
- C-C: C[C]=O + NC(=O)c1c[nH]c2c[c]ccc12 | 99.3
- N-H: CC(=O)c1ccc2c(C([NH])=O)c[nH]c2c1 + [H] | 108.7
- C-C: CC(=O)c1ccc2[c]c[nH]c2c1 + N[C]=O | 109.3
- C-H: CC(=O)c1c[c]c2c(C(N)=O)c[nH]c2c1 + [H] | 111.4
- C-H: CC(=O)c1[c]cc2c(C(N)=O)c[nH]c2c1 + [H] | 112.3
- C-H: CC(=O)c1[c]c2[nH]cc(C(N)=O)c2cc1 + [H] | 113.2
- C-H: CC(=O)c1ccc2c(C(N)=O)[c][nH]c2c1 + [H] | 118.3